**Computed reaction enthalpies from bond strengths (isolated molecules, 298.15 K, bond dissociation enthalpies in kJ/mol, ±1.9 kJ/mol)**

N#Cc1ccc(COC=O)cc1 + hydrogen chloride, Cl -> O=COCl + Cc1ccc(C#N)cc1; broken O-C in N#Cc1ccc(COC=O)cc1 324.4, Cl-H in hydrogen chloride, Cl 431.1; formed O-Cl in O=COCl 207.0, C-H in Cc1ccc(C#N)cc1 373.2; ΔH 755.5 - 580.2 = 175.3 kJ/mol

NCOC=O + methane, C -> CC(=O)OCN + hydrogen, [H][H]; broken C-H in NCOC=O 409.2, C-H in methane, C 438.0; formed C-C in CC(=O)OCN 388.5, H-H in hydrogen, [H][H] 435.4; ΔH 847.2 - 823.9 = 23.3 kJ/mol

O=COCC(=O)O + hydrogen sulfide, S -> O=COS + acetic acid, CC(=O)O; broken O-C in O=COCC(=O)O 354.6, S-H in hydrogen sulfide, S 380.5; formed O-S in O=COS 266.2, C-H in acetic acid, CC(=O)O 412.6; ΔH 735.1 - 678.8 = 56.3 kJ/mol